**Heats of reaction (calculated, isolated molecules, 298.15 K, ±0.7 kcal/mol)**

reaction,type,reaction enthalpy (kcal/mol),ΔG (kcal/mol)
CS(=O)(=O)CC(=O)OP(=O)(O)O + C (methane) ⇌ CC(=O)OP(=O)(O)O (acetyl phosphate) + CS(C)(=O)=O (dimethyl sulfone),exchange of groups with methane,-0.6,-4.3
CS(=O)(=O)CC(=O)OP(=O)(O)O + O (water) ⇌ CS(=O)(=O)CC(=O)O + O=P(O)(O)O (phosphoric acid),hydrolysis of the phosphate,-3.0,-5.9
CS(=O)(=O)CC(=O)OP(=O)(O)O + ClCl (chlorine) ⇌ O=C(CS(=O)(=O)CCl)OP(=O)(O)O + Cl (hydrogen chloride),chlorination of a saturated carbon,-19.7,-19.9
CS(=O)(=O)CC(=O)OP(=O)(O)O + ClCl (chlorine) ⇌ CS(=O)(=O)C(Cl)C(=O)OP(=O)(O)O + Cl (hydrogen chloride),chlorination of a saturated carbon,-18.6,-19.1